Calculated bond dissociation enthalpies of CS(=O)(=O)CNS(=O)(=O)CC#N (isolated molecules, 298.15 K, ±0.5 kcal/mol):

bond: radicals formed | bond dissociation enthalpy (kcal/mol)
C-S: methyl radical ([CH3]) + N#CCS(=O)(=O)NC[S](=O)=O | 73.3
C-S: C[S](=O)=O + [CH2]NS(=O)(=O)CC#N | 67.1
C-N: [CH2]S(C)(=O)=O + N#CCS([NH])(=O)=O | 93.7
N-S: CS(=O)(=O)C[NH] + N#CC[S](=O)=O | 78.1
C-S: CS(=O)(=O)CN[S](=O)=O + [CH2]C#N | 64.6
C-C: [CH2]S(=O)(=O)NCS(C)(=O)=O + [C]#N | 117.8
C-H: [CH2]S(=O)(=O)CNS(=O)(=O)CC#N + hydrogen atom ([H]) | 104.7
C-H: CS(=O)(=O)[CH]NS(=O)(=O)CC#N + hydrogen atom ([H]) | 97.6
N-H: CS(=O)(=O)C[N]S(=O)(=O)CC#N + hydrogen atom ([H]) | 106.6
C-H: CS(=O)(=O)CNS(=O)(=O)[CH]C#N + hydrogen atom ([H]) | 97.3